## Electron affinities of radicals, computed (gas phase, 298.15 K, from a machine-learned potential, ±1.9 kJ/mol)

{"radical": "O=C[C]1CN1C1CCC1", "anion": "O=C[C-]1CN1C1CCC1", "electron_affinity_kj_per_mol": 158.3}
{"radical": "O=C[C]1CN1CF", "anion": "O=C[C-]1CN1CF", "electron_affinity_kj_per_mol": 180.7}